Proton affinities (calculated, gas phase, 298.15 K, from a machine-learned potential, ±0.5 kcal/mol)

O=C(O)C1CN(Cc2ccccc2)CCO1:

| ion formed | atom | proton affinity (kcal/mol) |
| --- | --- | --- |
| O=C(O)C1C[NH+](Cc2ccccc2)CCO1 | N | 230.8 |
| O=C(O)C1CN(Cc2ccccc2)CC[OH+]1 | O | 198.9 |

O=C(O)C1CN(Cl)CCO1:

| ion formed | atom | proton affinity (kcal/mol) |
| --- | --- | --- |
| O=C(O)C1C[NH+](Cl)CCO1 | N | 211.5 |
| OC(=[OH+])C1CN(Cl)CCO1 | O | 195.2 |
| O=C(O)C1CN(Cl)CC[OH+]1 | O | 191.0 |
| O=C([OH2+])C1CN(Cl)CCO1 | O | 175.0 |

O=C(O)C1CN(F)CCO1:

| ion formed | atom | proton affinity (kcal/mol) |
| --- | --- | --- |
| O=C(O)C1C[NH+](F)CCO1 | N | 208.4 |
| OC(=[OH+])C1CN(F)CCO1 | O | 194.7 |
| O=C(O)C1CN(F)CC[OH+]1 | O | 189.2 |
| O=C([OH2+])C1CN(F)CCO1 | O | 174.6 |

O=C(O)C1CN(O)CCO1:

| ion formed | atom | proton affinity (kcal/mol) |
| --- | --- | --- |
| O=C(O)C1C[NH+](O)CCO1 | N | 215.4 |
| OC(=[OH+])C1CN(O)CCO1 | O | 200.9 |
| O=C(O)C1CN(O)CC[OH+]1 | O | 195.6 |
| O=C([OH2+])C1CN(O)CCO1 | O | 179.5 |